# Bond dissociation enthalpies of CC(C)CCc1cccc(C(=O)O)c1, computed (gas phase, 298.15 K, from a machine-learned potential, ±2 kJ/mol)

{"bond": "C-C", "radicals_formed": "[CH2]C(C)C + [CH2]c1cccc(C(=O)O)c1", "bond_dissociation_enthalpy_kj_per_mol": 326}
{"bond": "C-H", "radicals_formed": "CC(C)C[CH]c1cccc(C(=O)O)c1 + [H]", "bond_dissociation_enthalpy_kj_per_mol": 368}
{"bond": "C-C", "radicals_formed": "C[CH]C + [CH2]Cc1cccc(C(=O)O)c1", "bond_dissociation_enthalpy_kj_per_mol": 369}
{"bond": "C-C", "radicals_formed": "[CH3] + C[CH]CCc1cccc(C(=O)O)c1", "bond_dissociation_enthalpy_kj_per_mol": 369}
{"bond": "C-H", "radicals_formed": "C[C](C)CCc1cccc(C(=O)O)c1 + [H]", "bond_dissociation_enthalpy_kj_per_mol": 403}
{"bond": "C-H", "radicals_formed": "CC(C)[CH]Cc1cccc(C(=O)O)c1 + [H]", "bond_dissociation_enthalpy_kj_per_mol": 417}
{"bond": "C-H", "radicals_formed": "[CH2]C(C)CCc1cccc(C(=O)O)c1 + [H]", "bond_dissociation_enthalpy_kj_per_mol": 425}
{"bond": "C-C", "radicals_formed": "[CH2]CC(C)C + O=C(O)c1c[c]ccc1", "bond_dissociation_enthalpy_kj_per_mol": 433}
{"bond": "C-C", "radicals_formed": "CC(C)CCc1c[c]ccc1 + O=[C]O", "bond_dissociation_enthalpy_kj_per_mol": 447}
{"bond": "O-H", "radicals_formed": "CC(C)CCc1cccc(C([O])=O)c1 + [H]", "bond_dissociation_enthalpy_kj_per_mol": 457}
{"bond": "C-O", "radicals_formed": "CC(C)CCc1cccc([C]=O)c1 + [OH]", "bond_dissociation_enthalpy_kj_per_mol": 458}
{"bond": "C-H", "radicals_formed": "CC(C)CCc1[c]ccc(C(=O)O)c1 + [H]", "bond_dissociation_enthalpy_kj_per_mol": 471}
{"bond": "C-H", "radicals_formed": "CC(C)CCc1c[c]cc(C(=O)O)c1 + [H]", "bond_dissociation_enthalpy_kj_per_mol": 472}
{"bond": "C-H", "radicals_formed": "CC(C)CCc1[c]c(C(=O)O)ccc1 + [H]", "bond_dissociation_enthalpy_kj_per_mol": 475}
{"bond": "C-H", "radicals_formed": "CC(C)CCc1cc[c]c(C(=O)O)c1 + [H]", "bond_dissociation_enthalpy_kj_per_mol": 477}